Relaxed molecules: computed positions (bohr); atoms in the order of the SMILES, hydrogens last

atom x y z
C1 -5.060 -0.834 -4.017
C2 -2.907 1.052 -3.657
C3 -0.788 -0.042 -2.146
C4 0.042 0.879 0.062
C5 2.085 -0.255 1.497
C6 2.969 0.662 3.683
C7 5.111 -0.507 5.071
F8 4.345 -1.223 7.488
H9 -4.394 -2.532 -4.974
H10 -5.841 -1.402 -2.200
H11 -6.576 -0.024 -5.147
H12 -2.196 1.620 -5.512
H13 -3.600 2.758 -2.733
H14 0.108 -1.728 -2.903
H15 -0.834 2.559 0.847
H16 2.938 -1.949 0.711
H17 2.136 2.343 4.508
H18 5.789 -2.191 4.103
H19 6.672 0.815 5.320

Bonds of each atom but hydrogen, with their lengths:
C1: C2 2.885, H9 2.060, H10 2.058, H11 2.057
C2: C1 2.885, C3 2.823, H12 2.066, H13 2.060
C3: C2 2.823, C4 2.532, H14 2.054
C4: C3 2.532, C5 2.742, H15 2.051
C5: C4 2.742, C6 2.530, H16 2.053
C6: C5 2.530, C7 2.807, H17 2.049
C7: C6 2.807, F8 2.635, H18 2.057, H19 2.061
F8: C7 2.635

Double bonds: C3=C4, C5=C6

SMILES: CC/C=C/C=C/CF


atom x y z
C1 2.838 1.463 3.268
C2 0.165 2.153 2.422
C3 -1.451 2.651 4.768
C4 0.286 4.592 0.878
C5 -1.102 0.053 0.794
C6 -1.585 -2.417 2.231
C7 -2.801 -4.461 0.611
O8 -5.064 -3.631 -0.575
C9 0.238 -0.415 -1.690
C10 -0.737 0.601 -3.920
C11 0.429 0.189 -6.241
C12 2.612 -1.266 -6.369
C13 3.600 -2.306 -4.167
C14 2.421 -1.891 -1.856
H15 4.114 1.268 1.665
H16 2.874 -0.285 4.355
H17 3.580 2.960 4.479
H18 -3.417 3.006 4.253
H19 -1.407 1.069 6.083
H20 -0.743 4.312 5.763
H21 1.074 6.114 2.023
H22 -1.597 5.169 0.264
H23 1.468 4.371 -0.793
H24 -2.965 0.816 0.311
H25 -2.832 -2.030 3.822
H26 0.172 -3.178 3.007
H27 -3.333 -6.053 1.799
H28 -1.468 -5.151 -0.805
H29 -4.595 -2.648 -2.023
H30 -2.433 1.747 -3.834
H31 -0.366 1.000 -7.938
H32 3.525 -1.600 -8.166
H33 5.287 -3.458 -4.250
H34 3.205 -2.741 -0.172

Bonds of each atom but hydrogen, with their lengths:
C1: C2 2.887, H15 2.058, H16 2.059, H17 2.064
C2: C1 2.887, C3 2.892, C4 2.889, C5 2.944
C3: C2 2.892, H18 2.063, H19 2.058, H20 2.062
C4: C2 2.889, H21 2.061, H22 2.063, H23 2.059
C5: C2 2.944, C6 2.898, C9 2.861, H24 2.070
C6: C5 2.898, C7 2.878, H25 2.058, H26 2.066
C7: C6 2.878, O8 2.686, H27 2.056, H28 2.064
O8: C7 2.686, H29 1.812
C9: C5 2.861, C10 2.637, C14 2.640
C10: C9 2.637, C11 2.630, H30 2.049
C11: C10 2.630, C12 2.627, H31 2.042
C12: C11 2.627, C13 2.628, H32 2.043
C13: C12 2.628, C14 2.627, H33 2.044
C14: C9 2.640, C13 2.627, H34 2.043

Aromatic bonds: C9:C10, C9:C14, C10:C11, C11:C12, C12:C13, C13:C14

SMILES: CC(C)(C)[C@H](CCO)c1ccccc1


atom x y z
C1 -3.317 -6.221 0.518
C2 -1.484 -5.061 2.330
O3 -0.733 -5.972 4.261
O4 -0.731 -2.745 1.463
C5 1.029 -1.445 2.887
C6 1.754 0.830 2.112
C7 0.729 2.022 -0.238
C8 1.270 0.404 -2.567
O9 -0.019 0.427 -4.443
C10 1.888 4.631 -0.738
C11 0.418 6.317 -2.480
O12 3.868 5.242 0.223
H13 -4.075 -7.943 1.325
H14 -4.825 -4.891 0.096
H15 -2.345 -6.641 -1.245
H16 1.688 -2.403 4.560
H17 3.166 1.839 3.182
H18 -1.323 2.233 -0.173
H19 2.975 -0.785 -2.423
H20 -1.265 6.973 -1.489
H21 1.562 7.926 -3.031
H22 -0.220 5.263 -4.131

Bonds of each atom but hydrogen, with their lengths:
C1: C2 2.826, H13 2.047, H14 2.055, H15 2.057
C2: C1 2.826, O3 2.263, O4 2.585
O3: C2 2.263
O4: C2 2.585, C5 2.611
C5: O4 2.611, C6 2.510, H16 2.037
C6: C5 2.510, C7 2.827, H17 2.039
C7: C6 2.827, C8 2.887, C10 2.898, H18 2.064
C8: C7 2.887, O9 2.276, H19 2.084
O9: C8 2.276
C10: C7 2.898, C11 2.835, O12 2.284
C11: C10 2.835, H20 2.060, H21 2.050, H22 2.060
O12: C10 2.284

Double bonds: C2=O3, C5=C6, C8=O9, C10=O12

SMILES: CC(=O)O/C=C\[C@H](C=O)C(C)=O


atom x y z
C1 -1.967 6.138 -0.802
Si2 0.332 3.862 -2.214
C3 3.484 4.192 -0.656
C4 0.613 4.468 -5.675
C5 -0.914 0.588 -1.538
C6 0.908 -1.632 -1.925
C7 1.633 -1.879 -4.591
N8 2.175 -2.111 -6.695
C9 -0.190 -4.177 -1.009
C10 -0.592 -4.188 1.803
C11 1.472 -4.400 3.431
C12 1.142 -4.335 6.035
C13 -1.268 -4.055 7.051
C14 -3.338 -3.852 5.448
C15 -2.997 -3.918 2.841
H16 -2.153 5.857 1.231
H17 -3.836 5.920 -1.644
H18 -1.364 8.083 -1.119
H19 3.388 3.705 1.345
H20 4.166 6.133 -0.797
H21 4.897 2.979 -1.541
H22 1.952 3.193 -6.579
H23 -1.205 4.237 -6.617
H24 1.247 6.404 -6.004
H25 -1.490 0.569 0.449
H26 -2.631 0.255 -2.643
H27 2.648 -1.275 -0.870
H28 1.105 -5.690 -1.541
H29 -1.970 -4.513 -1.990
H30 3.351 -4.636 2.654
H31 2.759 -4.508 7.272
H32 -1.529 -4.005 9.076
H33 -5.217 -3.645 6.221
H34 -4.613 -3.757 1.596

Bonds of each atom but hydrogen, with their lengths:
C1: Si2 3.530, H16 2.061, H17 2.061, H18 2.061
Si2: C1 3.530, C3 3.531, C4 3.525, C5 3.568
C3: Si2 3.531, H19 2.062, H20 2.062, H21 2.062
C4: Si2 3.525, H22 2.058, H23 2.061, H24 2.064
C5: Si2 3.568, C6 2.898, H25 2.069, H26 2.069
C6: C5 2.898, C7 2.774, C9 2.919, H27 2.066
C7: C6 2.774, N8 2.185
N8: C7 2.185
C9: C6 2.919, C10 2.841, H28 2.061, H29 2.060
C10: C9 2.841, C11 2.637, C15 2.633
C11: C10 2.637, C12 2.626, H30 2.047
C12: C11 2.626, C13 2.630, H31 2.043
C13: C12 2.630, C14 2.626, H32 2.042
C14: C13 2.626, C15 2.630, H33 2.042
C15: C10 2.633, C14 2.630, H34 2.046

Triple bond: C7#N8
Aromatic bonds: C10:C11, C10:C15, C11:C12, C12:C13, C13:C14, C14:C15

SMILES: C[Si](C)(C)C[C@H](C#N)Cc1ccccc1